# Acidities, calculated (isolated molecules, 298.15 K, machine-learned potential, ±2 kJ/mol)

## C#Cc1cncc(N(C)C)c1

| ion formed | atom | deprotonation enthalpy (kJ/mol) |
| --- | --- | --- |
| [C-]#Cc1cncc(N(C)C)c1 | C | 1543 |

## NC(=O)c1nc(-c2ccccc2)cs1

| ion formed | atom | deprotonation enthalpy (kJ/mol) |
| --- | --- | --- |
| [NH-]C(=O)c1nc(-c2ccccc2)cs1 | N | 1472 |